Tautomeric equilibria (calculated, isolated molecules, 298.15 K, machine-learned potential, ±0.02 eV)

{"tautomer_a": "CC(C)C=C(O)NCC(F)(F)F", "tautomer_b": "CC(C)CC(=O)NCC(F)(F)F", "delta_h_a_to_b_ev": -1.138, "delta_g_a_to_b_ev": -1.135}
{"tautomer_a": "CC(C)CC(O)=NCC(F)(F)F", "tautomer_b": "CC(C)CC(=O)NCC(F)(F)F", "delta_h_a_to_b_ev": -0.563, "delta_g_a_to_b_ev": -0.581}
{"tautomer_a": "N=C1CC1C(F)(F)F", "tautomer_b": "NC1=CC1C(F)(F)F", "delta_h_a_to_b_ev": 0.368, "delta_g_a_to_b_ev": 0.351}
{"tautomer_a": "NC1=C(C(F)(F)F)C1", "tautomer_b": "NC1=CC1C(F)(F)F", "delta_h_a_to_b_ev": -0.199, "delta_g_a_to_b_ev": -0.172}
{"tautomer_a": "O=[N+]([O-])CN=C1C=C(S)C=CC1", "tautomer_b": "O=[N+]([O-])CNc1cccc(S)c1", "delta_h_a_to_b_ev": -1.137, "delta_g_a_to_b_ev": -1.146}
{"tautomer_a": "[O-][N+](O)=CN=C1C=CCC(S)=C1", "tautomer_b": "O=[N+]([O-])CNc1cccc(S)c1", "delta_h_a_to_b_ev": -1.265, "delta_g_a_to_b_ev": -1.250}
{"tautomer_a": "[O-][N+](O)=CNC1=CC(=S)CC=C1", "tautomer_b": "O=[N+]([O-])CNc1cccc(S)c1", "delta_h_a_to_b_ev": -1.288, "delta_g_a_to_b_ev": -1.269}
{"tautomer_a": "O=[N+]([O-])CN=C1CC=CC(=S)C1", "tautomer_b": "O=[N+]([O-])CNc1cccc(S)c1", "delta_h_a_to_b_ev": -1.235, "delta_g_a_to_b_ev": -1.252}